## Tautomers (calculated, gas phase, 298.15 K, machine-learned potential, ±2 kJ/mol)

| tautomer A | tautomer B | ΔH (A to B) (kJ/mol) | ΔG (A to B) (kJ/mol) |
| --- | --- | --- | --- |
| CC(C)(C)CC(N)CC(=O)O | CC(C)(C)CC(N)C=C(O)O | 87.9 | 86.8 |